Conformers (calculated, gas phase, atoms numbered as in the SMILES, hydrogens last, machine-learned potential, ±0.1 kcal/mol):

C#C[C@H]1[C@H](C(=O)OC)CCC[C@H]1C:

conformer: shape | energy above the lowest (kcal/mol)
- 1: C3-C4-C5-O6 -54°; C4-C5-O7-C8 180°; C2 on C3 equatorial; C5 on C4 equatorial; C13 on C12 axial | 0.00
- 2: C3-C4-C5-O6 -15°; C4-C5-O7-C8 177° | 3.84
- 3: C3-C4-C5-O6 -82°; C4-C5-O7-C8 -176° | 4.65
- 4: C3-C4-C5-O6 143°; C4-C5-O7-C8 -176° | 5.22

C#C[C@H]1[C@@H](C)CCC[C@H]1C(=O)OC:

- 1: C8-C9-C10-O11 1°; C9-C10-O12-C13 -178°; C2 on C3 axial; C5 on C4 equatorial; C10 on C9 equatorial | 0.00
- 2: C8-C9-C10-O11 -175°; C9-C10-O12-C13 177°; C2 on C3 axial; C5 on C4 equatorial; C10 on C9 equatorial | 0.71
- 3: C8-C9-C10-O11 -4°; C9-C10-O12-C13 -180°; C2 on C3 equatorial; C5 on C4 axial; C10 on C9 axial | 4.91
- 4: C8-C9-C10-O11 25°; C9-C10-O12-C13 -178°; C2 on C3 equatorial; C5 on C4 axial; C10 on C9 axial | 5.06
- 5: C8-C9-C10-O11 120°; C9-C10-O12-C13 -179°; C2 on C3 equatorial; C5 on C4 axial; C10 on C9 axial | 6.23

N#CN(O)c1cccn1CCCn1cncn1:

- 1: C2-N3-O4-H18 -116°; C2-N3-C5-C6 -41°; C8-N9-C10-C11 -68°; N9-C10-C11-C12 -73°; C10-C11-C12-N13 -75°; hydrogen bond O4-H···N17 1.82 Å | 0.00
- 2: C2-N3-O4-H18 108°; C2-N3-C5-C6 17°; C8-N9-C10-C11 -93°; N9-C10-C11-C12 -77°; C10-C11-C12-N13 -73°; hydrogen bond O4-H···N17 1.86 Å | 0.82
- 3: C2-N3-O4-H18 122°; C2-N3-C5-C6 99°; C8-N9-C10-C11 49°; N9-C10-C11-C12 51°; C10-C11-C12-N13 45°; hydrogen bond O4-H···N15 1.93 Å | 1.16
- 4: C2-N3-O4-H18 113°; C2-N3-C5-C6 15°; C8-N9-C10-C11 -120°; N9-C10-C11-C12 -173°; C10-C11-C12-N13 59°; hydrogen bond O4-H···N17 1.92 Å | 2.99
- 5: C2-N3-O4-H18 123°; C2-N3-C5-C6 65°; C8-N9-C10-C11 130°; N9-C10-C11-C12 -49°; C10-C11-C12-N13 163°; hydrogen bond O4-H···N17 1.90 Å | 3.03

Br[C@H]1NCC[C@H](/N=C/[C@]23CCCCO[C@H]2CCCC3)S1:

- 1: C5-C6-N7-C8 136°; N7-C8-C9-C10 127° | 0.00
- 2: C5-C6-N7-C8 130°; N7-C8-C9-C10 123° | 0.01
- 3: C5-C6-N7-C8 128°; N7-C8-C9-C10 -43° | 1.65
- 4: C5-C6-N7-C8 -131°; N7-C8-C9-C10 -27° | 1.82
- 5: C5-C6-N7-C8 -135°; N7-C8-C9-C10 -37° | 1.90

Br[C@H]1NCC[C@@H](/N=C/[C@]23CCCCO[C@H]2CCCC3)S1:

- 1: C5-C6-N7-C8 -141°; N7-C8-C9-C10 -30°; Br1 on C2 axial; N7 on C6 axial; C8 on C9 equatorial; C10 on C9 axial; O14 on C15 equatorial | 0.00
- 2: C5-C6-N7-C8 -123°; N7-C8-C9-C10 -14°; Br1 on C2 axial; N7 on C6 axial; C8 on C9 equatorial; C10 on C9 axial; O14 on C15 equatorial | 0.27
- 3: C5-C6-N7-C8 -132°; N7-C8-C9-C10 -31°; Br1 on C2 equatorial; N7 on C6 equatorial; C8 on C9 equatorial; C10 on C9 axial; O14 on C15 equatorial | 3.31
- 4: C5-C6-N7-C8 -122°; N7-C8-C9-C10 -85° | 3.79
- 5: C5-C6-N7-C8 -145°; N7-C8-C9-C10 107° | 4.20

C#CCC#CCc1ccc(C#N)cc1:

- 1: C5-C6-C7-C8 -92° | 0.00
- 2: C5-C6-C7-C8 87° | 0.01
- 3: C5-C6-C7-C8 -86° | 0.01
- 4: C5-C6-C7-C8 -84° | 0.01
- 5: C5-C6-C7-C8 -91° | 0.03